Calculated heats of reaction (isolated molecules, 298.15 K, ±0.7 kcal/mol)

reaction: type; ΔH (kcal/mol)
COc1cccc(N)c1Cl + Cl → COc1cccc(N)c1 + ClCl: reverse of the chlorination of the aromatic ring; 28.9
CC(=O)Oc1cccc(OCCl)c1 + Cl → COc1cccc(OC(C)=O)c1 + ClCl: reverse of the chlorination of a saturated carbon; 30.3
COc1cc(Cl)cc(SC)c1 + Cl → COc1cccc(SC)c1 + ClCl: reverse of the chlorination of the aromatic ring; 29.5
CP(C)c1cccc(C(O)C#N)c1 → CP(C)c1cccc(C=O)c1 + C#N: reverse of the addition of hydrogen cyanide to the carbonyl group; 8.0